**Calculated electron affinities of radicals (gas phase, 298.15 K, machine-learned potential, ±0.5 kcal/mol)**

{"radical": "O=C[CH]C=CB(O)O", "anion": "O=C[CH-]C=CB(O)O", "electron_affinity_kcal_per_mol": 54.9}
{"radical": "[O]B(O)C=CCC=O", "anion": "O=CCC=CB([O-])O", "electron_affinity_kcal_per_mol": 79.3}